Distorted molecules: calculated positions (Å) and forces (eV/Å, ±0.009); atoms in the order of the SMILES, hydrogens last

## CN(/C=C/CCO)CO

Energy above the relaxed shape: 0.64 eV

atom x y z Fx Fy Fz
C1 1.58 0.71 -1.52 0.04 -0.01 0.05
N2 1.47 0.53 -0.09 0.08 0.10 0.23
C3 0.22 0.18 0.41 -1.50 -0.34 -2.79
C4 -0.89 -0.10 -0.42 0.88 -0.32 10.56
C5 -2.14 -0.61 0.36 0.50 0.19 -1.50
C6 -2.33 -2.10 0.13 -0.05 0.06 0.06
O7 -1.28 -2.86 0.70 0.01 -0.01 0.01
C8 2.23 1.43 0.72 0.10 0.01 -0.04
O9 1.85 2.80 0.59 0.01 -0.03 -0.01
H10 0.93 1.52 -1.89 -0.02 0.01 0.02
H11 1.30 -0.21 -2.03 -0.01 -0.03 0.00
H12 2.61 0.95 -1.76 -0.01 0.01 0.00
H13 0.19 0.13 1.50 -0.29 -0.07 -0.17
H14 -0.88 -0.05 -1.37 0.09 0.35 -6.38
H15 -2.10 -0.43 1.44 0.33 0.15 -0.17
H16 -3.01 -0.08 -0.04 -0.12 -0.06 0.08
H17 -2.41 -2.31 -0.94 -0.02 0.00 0.01
H18 -3.25 -2.45 0.61 0.01 -0.03 0.00
H19 -0.46 -2.45 0.42 0.00 0.01 -0.02
H20 3.27 1.40 0.39 -0.01 0.01 0.03
H21 2.16 1.10 1.75 0.00 0.00 0.02
H22 0.95 2.88 0.92 -0.01 0.00 0.00

## N#CC(=N)CC1CC1

Energy above the relaxed shape: 0.94 eV

atom x y z Fx Fy Fz
N1 -2.75 0.68 2.00 3.17 -3.09 -5.98
C2 -2.22 0.18 0.99 -4.92 4.74 9.28
C3 -1.67 -0.32 -0.14 4.09 -2.83 -1.53
N4 -2.20 -0.35 -1.27 -3.26 1.19 -1.28
C5 -0.29 -0.97 -0.02 0.21 0.92 0.14
C6 0.70 0.06 0.47 1.30 -0.73 -1.88
C7 1.34 1.01 -0.53 -1.26 0.72 -0.37
C8 2.14 -0.07 0.03 0.37 -0.84 0.45
H9 -3.13 0.11 -1.09 0.83 -0.49 -1.09
H10 0.00 -1.34 -1.00 -0.20 0.13 -0.01
H11 -0.33 -1.80 0.65 -0.08 -0.38 0.40
H12 0.55 0.38 1.44 -0.29 0.84 1.74
H13 0.98 0.91 -1.54 0.06 -0.07 -0.08
H14 1.51 2.03 -0.25 0.13 -0.02 0.20
H15 2.97 0.13 0.67 0.06 0.50 0.74
H16 2.41 -0.90 -0.57 -0.20 -0.58 -0.72